**Calculated enthalpies of isomers (isolated molecules, 298.15 K)**

**C5H8O2S (±0.008 eV)**

isomer            enthalpy above the lowest of these (eV)
COC(=O)/C(C)=C/S  0.007
COC(=O)/C(C)=C\S  0.000

**C8H9ClF2 (±0.009 eV)**

isomer                         enthalpy above the lowest of these (eV)
FC(F)[C@H]1C=C[C@H](CCl)C=C1   0.013
FC(F)[C@H]1C=C[C@@H](CCl)C=C1  0.000

**C9H20O2S (±0.02 eV)**

isomer                         enthalpy above the lowest of these (eV)
CC(C)(C)C(C)(C)CS(C)(=O)=O     0.203
C[C@@H](CCS(C)(=O)=O)C(C)(C)C  0.118
C[C@@H](CC(C)(C)C)CS(C)(=O)=O  0.091
CC(C)(C)CCCCS(C)(=O)=O         0.069
C[C@@H](CCC(C)(C)C)S(C)(=O)=O  0.000

**C7H13BO3 (±0.009 eV)**

isomer                enthalpy above the lowest of these (eV)
OCC/C=C(/B(O)O)C1CC1  0.080
OCC/C=C(\B(O)O)C1CC1  0.000

**C6H8O (±0.007 eV)**

isomer       enthalpy above the lowest of these (eV)
CC#C/C=C/CO  0.004
CC#C/C=C\CO  0.000

**C13H22OS (±0.03 eV)**

isomer                                       enthalpy above the lowest of these (eV)
C1CC[C@@]23CCCC[C@@H]2CCS[C@@H]3OC1          0.751
C1CC[C@@H]2O[C@@H]3SCCC[C@@H]3CC[C@H]2C1     0.434
CS[C@@H]1CC[C@H]2C[C@@H](C(C)=O)CC[C@@H]2C1  0.000

**C10H12O3S (±0.01 eV)**

isomer                                 enthalpy above the lowest of these (eV)
COc1ccc([C@@H]2O[C@@H]2[S@](C)=O)cc1   0.098
COc1ccc([C@@H]2O[C@@H]2[S@@](C)=O)cc1  0.084
COc1ccc([C@@H]2O[C@H]2[S@](C)=O)cc1    0.033
COc1ccc([C@@H]2O[C@H]2[S@@](C)=O)cc1   0.000

**C11H13N7O2S (±0.013 eV)**

isomer                                 enthalpy above the lowest of these (eV)
COc1c(N)nc(NC(C)=O)c(C)c1/C=N\c1nnns1  0.070
COc1c(N)nc(NC(C)=O)c(C)c1/C=N/c1nnns1  0.000